# Calculated isomers (isolated molecules, 298.15 K)

## C16H24O (±1.1 kJ/mol)

isomer: enthalpy above the lowest of these (kJ/mol)
CC(C)[C@H]1CC[C@H]1CCc1cccc(CO)c1: 9
CC(C)[C@H]1CC[C@@H]1CCc1cccc(CO)c1: 0

## C10H20F2N2O (±1 kJ/mol)

CO[C@H]1NC[C@H](C(C)(C)C)[C@H](C(F)F)N1: 18
CO[C@H]1NC[C@H](C(C)(C)C)[C@@H](C(F)F)N1: 0
CO[C@H]1NC[C@@H](C(C)(C)C)[C@@H](C(F)F)N1: 6
CO[C@H]1NC[C@@H](C(C)(C)C)[C@H](C(F)F)N1: 2

## C5H4BN3O2 (±2 kJ/mol)

N#Cc1nccc(B(O)O)n1: 0
N#Cc1cnncc1B(O)O: 107
OB(O)C#Cc1ncncn1: 120

## C10H17F3N2O2S (±3 kJ/mol)

NS(=O)(=O)[C@H]1CC[C@@H]2CCN[C@]2(C(F)(F)F)CC1: 0
O[C@H]1NCC[C@H]2SCN(CCOC(F)(F)F)C[C@H]12: 51
NN[C@H]1CCC[C@H]2C[C@@H](OC(F)(F)F)OC[C@@H]2S1: 120
NS(=O)(=O)[C@]12CCC[C@H](F)[C@@H]1N[C@H](C(F)F)CC2: 32

## C6H8FNO3 (±2 kJ/mol)

CC(=O)NC(=O)CCC(=O)F: 0
CC(=O)NC(=O)CC(=O)CF: 76
O=C[C@H]1[C@@H](F)CC[C@@H]1[N+](=O)[O-]: 400

## C7H5F3O2 (±0.9 kJ/mol)

C#CC(=O)/C=C\[C@H](O)C(F)(F)F: 5
C#CC(=O)/C=C/[C@H](O)C(F)(F)F: 0

## C12H15NO2 (±3 kJ/mol)

CCC(=O)CCC(=O)c1ccc(N)cc1: 11
CN(C)[C@H]1C[C@@H](c2ccccc2)OC1=O: 69
NC[C@H]1C[C@H](Cc2ccccc2)OC1=O: 0

## C7H10N2O (±0.8 kJ/mol)

N#C[C@H]1CCC[C@@H](C=O)N1: 8
N#C[C@H]1CCC[C@H](C=O)N1: 0